# Vibrations (calculated, gas phase, harmonic)

## CC(C)(C)CC(=O)CP(=O)(O)O, C7H15O4P

Frequencies (harmonic, cm-1): 24, 55, 75, 112, 164, 182, 227, 240, 259, 280, 286, 310, 321, 334, 368, 387, 396, 416, 427, 429, 484, 588, 606, 655, 745, 796, 854, 874, 907, 923, 940, 956, 960, 969, 970, 1043, 1054, 1062, 1113, 1134, 1172, 1215, 1241, 1268, 1297, 1322, 1323, 1346, 1405, 1414, 1438, 1439, 1481, 1488, 1490, 1498, 1515, 1519, 1531, 1730, 3019, 3026, 3034, 3041, 3057, 3095, 3101, 3106, 3107, 3111, 3112, 3121, 3138, 3556, 3848
Zero-point energy: 589.3 kJ/mol
Entropy at 298.15 K (vibrations below 60 cm^-1 counted as 60): 486.5 J/(mol K)
Rotational constants (GHz): 1.613, 0.468, 0.436

## N#CCOC(=O)COC(F)(F)F, C5H4F3NO3

Frequencies (harmonic, cm-1): 28, 39, 51, 66, 92, 203, 238, 267, 300, 328, 366, 447, 491, 552, 597, 621, 643, 686, 713, 871, 890, 933, 1036, 1050, 1059, 1147, 1192, 1210, 1244, 1313, 1329, 1342, 1400, 1430, 1479, 1490, 1853, 2304, 3088, 3101, 3145, 3165
Zero-point energy: 262.0 kJ/mol
Entropy at 298.15 K (vibrations below 60 cm^-1 counted as 60): 451.6 J/(mol K)
Rotational constants (GHz): 2.800, 0.398, 0.392

## CO[C@](C)(O)c1ccc(N)cc1, C9H13NO2

Frequencies (harmonic, cm-1): 42, 79, 101, 168, 202, 226, 256, 261, 274, 325, 336, 376, 401, 403, 417, 498, 522, 562, 610, 632, 649, 693, 747, 833, 837, 847, 888, 948, 964, 982, 1034, 1075, 1089, 1103, 1142, 1158, 1186, 1191, 1197, 1214, 1240, 1305, 1329, 1353, 1402, 1412, 1465, 1473, 1488, 1498, 1501, 1524, 1561, 1635, 1657, 1675, 3032, 3044, 3103, 3128, 3147, 3151, 3170, 3172, 3189, 3220, 3567, 3670, 3824
Zero-point energy: 552.7 kJ/mol
Entropy at 298.15 K (vibrations below 60 cm^-1 counted as 60): 447.3 J/(mol K)
Rotational constants (GHz): 1.944, 0.562, 0.538

## O=C(N[C@H]1CC[C@H](Br)CS1)[C@]12CCCC[C@H]1CCS2, C14H22BrNOS2

Frequencies (harmonic, cm-1): 12, 26, 29, 38, 70, 117, 122, 155, 171, 176, 197, 201, 219, 238, 259, 296, 315, 326, 362, 384, 405, 412, 424, 434, 467, 519, 548, 580, 606, 640, 683, 706, 708, 755, 761, 778, 794, 840, 857, 862, 870, 898, 919, 937, 950, 953, 986, 993, 999, 1008, 1049, 1072, 1076, 1084, 1097, 1118, 1128, 1137, 1150, 1165, 1176, 1178, 1186, 1220, 1230, 1236, 1243, 1273, 1282, 1285, 1293, 1299, 1313, 1328, 1334, 1340, 1355, 1362, 1365, 1374, 1388, 1392, 1396, 1411, 1470, 1483, 1488, 1491, 1496, 1498, 1504, 1506, 1516, 1545, 1716, 3027, 3028, 3039, 3040, 3041, 3044, 3055, 3059, 3063, 3072, 3073, 3073, 3087, 3089, 3091, 3091, 3100, 3111, 3113, 3129, 3129, 3560
Zero-point energy: 916.1 kJ/mol
Entropy at 298.15 K (vibrations below 60 cm^-1 counted as 60): 594.9 J/(mol K)
Rotational constants (GHz): 0.720, 0.089, 0.086

## O=C(O)[C@H]([SiH3])Cc1cccs1, C7H10O2SSi

Frequencies (harmonic, cm-1): 28, 46, 65, 81, 114, 146, 186, 216, 293, 317, 463, 513, 545, 567, 576, 610, 632, 657, 685, 708, 730, 761, 826, 851, 862, 876, 919, 934, 961, 965, 997, 1059, 1060, 1095, 1137, 1142, 1183, 1234, 1281, 1320, 1356, 1394, 1411, 1478, 1483, 1579, 1798, 2258, 2266, 2274, 3047, 3068, 3105, 3214, 3227, 3256, 3766
Zero-point energy: 404.5 kJ/mol
Entropy at 298.15 K (vibrations below 60 cm^-1 counted as 60): 459.9 J/(mol K)
Rotational constants (GHz): 1.462, 0.511, 0.441